## Reaction energies (calculated, isolated molecules, 298.15 K, ±0.8 kcal/mol)

| reaction | type | ΔH (kcal/mol) |
| --- | --- | --- |
| CN(C)CNC(=O)NCC(=O)O + ClCl = CN(C)CNC(=O)NC(Cl)C(=O)O + Cl | chlorination of a saturated carbon | -24.8 |